Enthalpies of isomers (calculated, gas phase, 298.15 K)

C10H15NO (±0.02 eV):

isomer	relative enthalpy (eV)
CN(C)CCOc1ccccc1	0.612
CC(=O)C[C@@H](C#N)CC1CCC1	0.538
COCCCCc1ccncc1	0.303
COCCCc1ccc(N)cc1	0.000

C3H8BNO4Si (±0.02 eV):

isomer	relative enthalpy (eV)
O=C(CB(O)O)O/N=C\[SiH3]	0.040
O=C(C[SiH3])O/N=C/B(O)O	0.000

C4H8F3NO4S2 (±0.03 eV):

isomer	relative enthalpy (eV)
CS(=O)(=O)CNS(=O)(=O)CC(F)(F)F	0.073
CS(=O)(=O)CS(=O)(=O)NCC(F)(F)F	0.000

C11H18O3S2 (±0.011 eV):

isomer	relative enthalpy (eV)
O=C(O)[C@@H]1CS[C@@H]2C[C@H](CCO)SC[C@@H]2C1	0.290
O=C(O)[C@@H]1CS[C@@H]2C[C@H](CCO)SC[C@H]2C1	0.218
O=C(O)[C@@H]1CS[C@@H]2C[C@@H](CCO)SC[C@H]2C1	0.068
O=C(O)[C@@H]1CS[C@H]2C[C@@H](CCO)SC[C@@H]2C1	0.000

C13H24N4O3S (±0.013 eV):

isomer	relative enthalpy (eV)
C=C(OCC)[C@@]1(SC(C)=O)NCC[C@@](NC)(NN)[C@@H]1C=O	0.115
C=C(OCC)[C@@]1(SC(C)=O)NCC[C@@](NC)(NN)[C@H]1C=O	0.083
C=C(OCC)[C@@]1(SC(C)=O)NCC[C@](NC)(NN)[C@@H]1C=O	0.023
C=C(OCC)[C@@]1(SC(C)=O)NCC[C@](NC)(NN)[C@H]1C=O	0.000

C13H18ClNO2S (±0.012 eV):

isomer	relative enthalpy (eV)
COCN(c1ccccc1)[C@@H]1C[C@@H](OC)[C@@H](Cl)S1	0.151
COCN(c1ccccc1)[C@@H]1C[C@H](OC)[C@@H](Cl)S1	0.131
COCN(c1ccccc1)[C@@H]1C[C@H](OC)[C@H](Cl)S1	0.030
COCN(c1ccccc1)[C@@H]1C[C@@H](OC)[C@H](Cl)S1	0.000

C9H14O3 (±0.01 eV):

isomer	relative enthalpy (eV)
COC/C(=C/OC(C)=O)C1CC1	0.016
COC/C(=C\OC(C)=O)C1CC1	0.000

C5H5ClO3 (±0.008 eV):

isomer	relative enthalpy (eV)
O=C[C@@H]1COC(=O)[C@@H]1Cl	0.003
O=C[C@@H]1COC(=O)[C@H]1Cl	0.000